Reaction enthalpies from bond strengths, computed (isolated molecules, 298.15 K, bond dissociation enthalpies in kcal/mol, ±0.5 kcal/mol)

fluoromethylcyclopropane, FCC1CC1 + hydrogen sulfide, S → SCC1CC1 + hydrogen fluoride, F: ΔH -7.4 kcal/mol
  broken: C-F in fluoromethylcyclopropane, FCC1CC1 110.3, S-H in hydrogen sulfide, S 90.9
  formed: C-S in SCC1CC1 72.3, F-H in hydrogen fluoride, F 136.3

C=CCCC(=O)SCN(C)C + hydrogen, [H][H] → propene, C=CC + CC(=O)SCN(C)C: ΔH -12.5 kcal/mol
  broken: C-C in C=CCCC(=O)SCN(C)C 67.7, H-H in hydrogen, [H][H] 104.1
  formed: C-H in propene, C=CC 87.4, C-H in CC(=O)SCN(C)C 96.9

2-dimethylphosphinopyridine, CP(C)c1ccccn1 + chloromethane, CCl → CP(C)C + 2-chloropyridine, Clc1ccccn1: ΔH -2.9 kcal/mol
  broken: P-C in 2-dimethylphosphinopyridine, CP(C)c1ccccn1 80.5, C-Cl in chloromethane, CCl 83.6
  formed: P-C in CP(C)C 74.2, C-Cl in 2-chloropyridine, Clc1ccccn1 92.8

COC1CC1=O + hydrogen chloride, Cl → COC1(Cl)CC1=O + hydrogen, [H][H]: ΔH 13.4 kcal/mol
  broken: C-H in COC1CC1=O 89.7, Cl-H in hydrogen chloride, Cl 103.0
  formed: C-Cl in COC1(Cl)CC1=O 75.2, H-H in hydrogen, [H][H] 104.1

O=C(OCCl)C(O)Br + chlorine, ClCl → hydrogen chloride, Cl + O=C(OC(Cl)Cl)C(O)Br: ΔH -24.3 kcal/mol
  broken: H-C in O=C(OCCl)C(O)Br 99.1, Cl-Cl in chlorine, ClCl 57.8
  formed: H-Cl in hydrogen chloride, Cl 103.0, C-Cl in O=C(OC(Cl)Cl)C(O)Br 78.2